# Computed electron affinities of radicals (gas phase, 298.15 K, ±0.02 eV)

radical: anion; electron affinity (eV)
- [NH]CCC(=O)OCC1CC1: [NH-]CCC(=O)OCC1CC1; 1.021
- [NH]CCC(=O)OCCO: [NH-]CCC(=O)OCCO; 1.116
- [NH]CCC(=O)OCC=O: [NH-]CCC(=O)OCC=O; 1.345
- NCCC(=O)O[CH]C(N)=O: NCCC(=O)O[CH-]C(N)=O; 1.721
- NC[CH]C(=O)OCC1CC1: NC[CH-]C(=O)OCC1CC1; 1.794
- NCCC(=O)OCC[O]: NCCC(=O)OCC[O-]; 2.140
- NC[CH]C(=O)OCC=O: NC[CH-]C(=O)OCC=O; 2.216
- NCCC(=O)O[CH]C=O: NCCC(=O)O[CH-]C=O; 2.236
- NC[CH]C(=O)OCCO: NC[CH-]C(=O)OCCO; 2.241
- NC[CH]C(=O)OCC(N)=O: NC[CH-]C(=O)OCC(N)=O; 2.258
- [NH]C(=O)COC(=O)CCN: [NH-]C(=O)COC(=O)CCN; 3.084